## Computed enthalpies of homolysis of NCC1COCO1 (isolated molecules, 298.15 K, ±1.8 kJ/mol)

bond,radicals formed,enthalpy of homolysis (kJ/mol)
N-H,[NH]CC1COCO1 + [H] (hydrogen atom),417.9
C-H,NC[C]1COCO1 + [H] (hydrogen atom),399.5
C-H,NCC1[CH]OCO1 + [H] (hydrogen atom),398.5
C-H,NCC1CO[CH]O1 + [H] (hydrogen atom),391.1
C-H,N[CH]C1COCO1 + [H] (hydrogen atom),383.5
C-N,[NH2] (amino radical) + [CH2]C1COCO1,365.1
C-C,[CH2]N + [CH]1COCO1,337.6